Isomers (computed, gas phase, 298.15 K)

C15H16N2OS2 (±0.04 eV):

isomer: enthalpy above the lowest of these (eV)
CSc1nsc2c1[C@H](C(=O)Nc1ccccc1)CCC2: 0.000
CS[C@]12SC[C@H](C#Cc3cnccn3)[C@H]1C[C@H]2C(C)=O: 3.220

C7H11F3N5O3P (±0.013 eV):

C[C@H](OC(F)(F)F)[P@@](CCO)c1nnnn1C(N)=O: 0.000
C[C@H](OC(F)(F)F)[P@](CCO)c1nnnn1C(N)=O: 0.100

C8H14ClN (±0.009 eV):

C/N=C(/CCl)CC1CCC1: 0.000
C/N=C(\CCl)CC1CCC1: 0.038